Calculated geometry and vibrations (gas phase, Å, at the energy minimum)

**COc1c(C)cccc1Cc1ccccc1, C15H16O**

Harmonic vibrations (cm^-1): 37, 42, 53, 110, 136, 160, 177, 197, 214, 237, 261, 305, 330, 377, 410, 455, 478, 503, 529, 560, 583, 621, 628, 683, 711, 759, 774, 783, 830, 843, 861, 906, 922, 932, 972, 984, 988, 1004, 1019, 1035, 1050, 1053, 1064, 1098, 1112, 1171, 1181, 1183, 1194, 1199, 1209, 1226, 1251, 1280, 1293, 1309, 1335, 1347, 1372, 1414, 1460, 1476, 1487, 1492, 1496, 1503, 1510, 1515, 1521, 1532, 1632, 1638, 1645, 1652, 3032, 3038, 3040, 3094, 3103, 3106, 3133, 3145, 3170, 3170, 3172, 3175, 3185, 3193, 3200, 3205
Zero-point energy: 169.4 kcal/mol
Entropy at 298.15 K (vibrations below 60 cm^-1 counted as 60): 498.9 J/(mol K)
Rotational constants (GHz): 1.014, 0.370, 0.321

32
C15H16O
H 4.224 0.910 -0.934
H 0.795 -3.247 -1.800
H 2.214 2.358 -0.927
H -0.090 2.628 -1.180
O -0.559 -1.193 -1.144
C -1.004 -1.826 0.053
C -0.556 1.661 1.508
H -4.352 0.990 1.396
H -0.952 -1.137 0.897
C -0.397 1.594 -1.012
C 2.109 1.281 -0.964
C -2.650 1.332 2.657
C 0.711 -0.667 -1.061
C 0.834 0.727 -1.011
H -3.213 1.261 3.577
H 0.513 1.831 1.540
H -0.415 -2.717 0.273
C 3.238 0.469 -0.972
H 3.969 -1.542 -1.087
C 1.831 -1.500 -1.105
C 3.093 -0.908 -1.050
H 1.638 -3.480 -0.270
H -0.774 1.692 3.640
H -1.045 1.307 -1.839
C 1.694 -2.990 -1.244
C -3.289 1.181 1.432
C -1.280 1.574 2.691
C -1.189 1.510 0.273
C -2.560 1.271 0.250
H -2.038 -2.109 -0.117
H 2.557 -3.399 -1.766
H -3.058 1.138 -0.703

**C[C@@H](S)CCF, C4H9FS**

Harmonic vibrations (cm^-1): 63, 132, 210, 225, 252, 325, 370, 382, 532, 629, 841, 864, 891, 975, 1015, 1074, 1124, 1135, 1160, 1238, 1282, 1320, 1337, 1397, 1416, 1428, 1470, 1500, 1503, 1521, 2688, 3027, 3031, 3064, 3069, 3080, 3104, 3126, 3134
Zero-point energy: 78.5 kcal/mol
Entropy at 298.15 K (vibrations below 60 cm^-1 counted as 60): 361.2 J/(mol K)
Rotational constants (GHz): 3.868, 1.754, 1.415

15
C4H9FS
H 1.307 -0.770 0.236
H 0.540 -2.454 -1.376
H -1.379 0.553 -0.309
H 0.497 -0.849 -2.149
C 0.080 -1.467 -1.355
C -0.379 1.092 1.513
H 1.628 1.801 -0.354
S 0.472 1.765 -1.030
H 0.635 1.136 1.914
H -0.961 0.419 2.144
C -0.360 0.585 0.081
F -1.276 -1.634 -1.625
H -0.237 -1.449 0.745
C 0.241 -0.815 -0.006
H -0.810 2.088 1.570

**c1cc(C[C@@H]2CC[C@@H]3CC[C@@H]32)c2cc3nc[nH]c3cc2c1, C19H20N2**

Harmonic vibrations (cm^-1): 26, 39, 53, 80, 108, 118, 148, 204, 243, 271, 287, 304, 319, 359, 377, 404, 414, 423, 462, 494, 540, 555, 559, 580, 594, 637, 640, 724, 734, 747, 756, 767, 771, 795, 820, 830, 835, 858, 874, 883, 886, 899, 904, 915, 926, 937, 954, 971, 973, 980, 996, 1018, 1027, 1066, 1080, 1091, 1101, 1113, 1147, 1157, 1178, 1183, 1183, 1194, 1217, 1222, 1241, 1247, 1259, 1269, 1273, 1281, 1286, 1298, 1314, 1324, 1332, 1346, 1354, 1357, 1368, 1391, 1400, 1413, 1443, 1472, 1478, 1491, 1495, 1500, 1505, 1511, 1547, 1552, 1634, 1658, 1690, 3014, 3028, 3037, 3038, 3051, 3061, 3079, 3084, 3086, 3094, 3100, 3105, 3124, 3169, 3175, 3183, 3197, 3215, 3247, 3686
Zero-point energy: 219.4 kcal/mol
Entropy at 298.15 K (vibrations below 60 cm^-1 counted as 60): 536.6 J/(mol K)
Rotational constants (GHz): 0.574, 0.192, 0.156

41
C19H20N2
H -1.537 0.678 1.292
H -4.421 -0.576 2.583
H 0.173 -1.912 -1.191
C -2.251 -1.049 2.582
N 4.565 -0.062 -0.146
C 3.612 1.829 -1.059
N 4.956 2.042 -0.822
C 2.128 -0.060 -0.720
H -2.248 0.568 -1.990
H -1.899 -3.070 0.650
H -2.155 -0.453 3.488
C 3.383 0.498 -0.628
C -1.458 -2.357 2.653
H 5.477 2.878 -1.007
C 5.450 0.881 -0.283
H 2.792 3.632 -1.914
C -3.262 -0.592 0.688
C -0.257 0.186 -1.368
C 1.072 0.714 -1.247
H -3.779 0.320 0.400
H -1.804 2.890 -2.734
C -1.247 0.972 -1.900
H 0.216 -0.932 1.104
C 0.256 2.829 -2.213
H -0.557 -2.212 3.252
H -2.033 -3.164 3.110
H 0.458 3.843 -2.531
H -4.068 -2.211 2.013
H 1.971 -1.076 -0.391
C -1.057 -2.644 1.203
H -1.524 -1.516 -1.326
H -3.322 -1.295 -0.142
C -1.828 -0.369 1.238
C 1.326 2.058 -1.679
C 2.617 2.618 -1.581
H -0.224 -3.341 1.119
C -0.727 -1.255 0.651
C -0.997 2.299 -2.324
C -3.696 -1.187 2.049
C -0.586 -1.196 -0.869
H 6.488 0.795 -0.007